## Calculated enthalpies of homolysis (isolated molecules, 298.15 K, ±2 kJ/mol)

### COc1ccc(C(CC=O)Cc2cccs2)cc1

bond: radicals formed, enthalpy of homolysis (kJ/mol)
- C-O: [CH3] + [O]c1ccc(C(CC=O)Cc2cccs2)cc1, 267.9
- C-O: C[O] + O=CCC(Cc1cccs1)c1cc[c]cc1, 426.1
- C-C: COc1cc[c]cc1 + O=CC[CH]Cc1cccs1, 427.2
- C-C: COc1ccc([CH]Cc2cccs2)cc1 + [CH2]C=O, 296.9
- C-C: [CH2]C(Cc1cccs1)c1ccc(OC)cc1 + [CH]=O, 350.3
- C-C: COc1ccc([CH]CC=O)cc1 + [CH2]c1cccs1, 263.6
- C-C: [CH2]C(CC=O)c1ccc(OC)cc1 + [c]1cccs1, 455.5
- C-H: [CH2]Oc1ccc(C(CC=O)Cc2cccs2)cc1 + [H], 408.0
- C-H: COc1[c]cc(C(CC=O)Cc2cccs2)cc1 + [H], 470.4
- C-H: COc1c[c]c(C(CC=O)Cc2cccs2)cc1 + [H], 469.7
- C-H: COc1ccc([C](CC=O)Cc2cccs2)cc1 + [H], 365.7
- C-H: COc1ccc(C([CH]C=O)Cc2cccs2)cc1 + [H], 379.0
- C-H: COc1ccc(C(C[C]=O)Cc2cccs2)cc1 + [H], 373.2
- C-H: COc1ccc(C([CH]c2cccs2)CC=O)cc1 + [H], 361.1
- C-H: COc1ccc(C(CC=O)Cc2[c]ccs2)cc1 + [H], 483.1
- C-H: COc1ccc(C(CC=O)Cc2c[c]cs2)cc1 + [H], 481.9
- C-H: COc1ccc(C(CC=O)Cc2cc[c]s2)cc1 + [H], 491.4

### COc1ccc(C(CO)CC=O)cc1

- C-O: [CH3] + [O]c1ccc(C(CO)CC=O)cc1, 271.4
- C-O: C[O] + O=CCC(CO)c1cc[c]cc1, 426.3
- C-C: COc1cc[c]cc1 + O=CC[CH]CO, 424.6
- C-C: COc1ccc([CH]CC=O)cc1 + [CH2]O, 311.9
- C-O: [CH2]C(CC=O)c1ccc(OC)cc1 + [OH], 397.3
- C-C: COc1ccc([CH]CO)cc1 + [CH2]C=O, 297.4
- C-C: [CH2]C(CO)c1ccc(OC)cc1 + [CH]=O, 347.0
- C-H: [CH2]Oc1ccc(C(CO)CC=O)cc1 + [H], 408.4
- C-H: COc1[c]cc(C(CO)CC=O)cc1 + [H], 472.1
- C-H: COc1c[c]c(C(CO)CC=O)cc1 + [H], 468.2
- C-H: COc1ccc([C](CO)CC=O)cc1 + [H], 365.2
- C-H: COc1ccc(C([CH]O)CC=O)cc1 + [H], 392.2
- O-H: COc1ccc(C(C[O])CC=O)cc1 + [H], 436.7
- C-H: COc1ccc(C([CH]C=O)CO)cc1 + [H], 379.1
- C-H: COc1ccc(C(CO)C[C]=O)cc1 + [H], 373.4

### COc1ccc(CC(C)CC=O)cc1

- C-O: [CH3] + CC(CC=O)Cc1ccc([O])cc1, 265.9
- C-O: C[O] + CC(CC=O)Cc1cc[c]cc1, 425.6
- C-C: COc1cc[c]cc1 + [CH2]C(C)CC=O, 436.9
- C-C: [CH2]c1ccc(OC)cc1 + C[CH]CC=O, 319.2
- C-C: COc1ccc(C[CH]CC=O)cc1 + [CH3], 372.5
- C-C: C[CH]Cc1ccc(OC)cc1 + [CH2]C=O, 345.1
- C-C: [CH2]C(C)Cc1ccc(OC)cc1 + [CH]=O, 352.3
- C-H: [CH2]Oc1ccc(CC(C)CC=O)cc1 + [H], 408.0
- C-H: COc1[c]cc(CC(C)CC=O)cc1 + [H], 470.5
- C-H: COc1c[c]c(CC(C)CC=O)cc1 + [H], 469.6
- C-H: COc1ccc([CH]C(C)CC=O)cc1 + [H], 369.4
- C-H: COc1ccc(C[C](C)CC=O)cc1 + [H], 403.6
- C-H: [CH2]C(CC=O)Cc1ccc(OC)cc1 + [H], 426.7
- C-H: COc1ccc(CC(C)[CH]C=O)cc1 + [H], 380.3
- C-H: COc1ccc(CC(C)C[C]=O)cc1 + [H], 372.5

### CP(C)CC(CC=O)B(O)O

- C-P: [CH3] + C[P]CC(CC=O)B(O)O, 318.8
- C-P: C[P]C + [CH2]C(CC=O)B(O)O, 305.1
- C-C: [CH2]P(C)C + O=CC[CH]B(O)O, 332.4
- C-C: CP(C)C[CH]B(O)O + [CH2]C=O, 319.8
- C-C: [CH2]C(CP(C)C)B(O)O + [CH]=O, 356.1
- C-B: CP(C)C[CH]CC=O + O[B]O, 428.6
- B-O: CP(C)CC([B]O)CC=O + [OH], 631.3
- C-H: [CH2]P(C)CC(CC=O)B(O)O + [H], 409.4
- C-H: CP(C)[CH]C(CC=O)B(O)O + [H], 396.0
- C-H: CP(C)C[C](CC=O)B(O)O + [H], 381.6
- C-H: CP(C)CC([CH]C=O)B(O)O + [H], 379.4
- C-H: CP(C)CC(C[C]=O)B(O)O + [H], 373.7
- O-H: CP(C)CC(CC=O)B([O])O + [H], 480.8